Proton affinities (computed, isolated molecules, 298.15 K, ±0.5 kcal/mol)

CC1CCC(C#N)CC1

ion formed: atom, proton affinity (kcal/mol)
- CC1CCC(C#[NH+])CC1: N, 195.1

CC1CCC(CN)CC1

- CC1CCC(C[NH3+])CC1: N, 222.5

CC1CCC(O)CC1

- CC1CCC([OH2+])CC1: O, 193.4

CCC1CCC(C#N)CC1

- CCC1CCC(C#[NH+])CC1: N, 195.5

CCC1CCC(C(N)=O)CC1

- CCC1CCC(C(N)=[OH+])CC1: O, 214.6

CCC1CCC(SC)CC1

- CCC1CCC([SH+]C)CC1: S, 207.4

CN(C)C1CCC(C2CC2)CC1

- C[NH+](C)C1CCC(C2CC2)CC1: N, 234.8